Bonds broken and formed, computed (isolated molecules, 298.15 K, bond dissociation enthalpies in kJ/mol, from a machine-learned potential, ±2 kJ/mol)

COC(C)(OC)C1CC1 + water, O → COC(CO)(OC)C1CC1 + hydrogen, [H][H]
Broken: C-H in COC(C)(OC)C1CC1 431, O-H in water, O 496
Formed: C-O in COC(CO)(OC)C1CC1 401, H-H in hydrogen, [H][H] 435
ΔH = 927 - 836 = 91 kJ/mol